Reaction enthalpies from bond strengths, computed (gas phase, 298.15 K, bond dissociation enthalpies in kJ/mol, from a machine-learned potential, ±1.9 kJ/mol):

CC(O)=CCCO + hydrogen fluoride (F) → OCCF + C=C(C)O
Broken: C-C in CC(O)=CCCO 440, F-H in hydrogen fluoride (F) 570
Formed: C-F in OCCF 476, C-H in C=C(C)O 475
ΔH = 1010 - 951 = 59 kJ/mol